Proton affinities (calculated, gas phase, 298.15 K, from a machine-learned potential, ±2 kJ/mol):

NCc1cc2ccc(N)cc2o1:

ion formed               atom  proton affinity (kJ/mol)
Nc1ccc2cc(C[NH3+])oc2c1  N     927
NCc1cc2ccc([NH3+])cc2o1  N     891

CSC(NC(=O)c1ccccc1)C(C)C:

ion formed                    atom  proton affinity (kJ/mol)
CSC(NC(=[OH+])c1ccccc1)C(C)C  O     921
C[SH+]C(NC(=O)c1ccccc1)C(C)C  S     882

c1ccc(C2COCO2)cc1:

ion formed             atom  proton affinity (kJ/mol)
c1ccc(C2COC[OH+]2)cc1  O     823
c1ccc(C2C[OH+]CO2)cc1  O     805